Tautomers (calculated, isolated molecules, 298.15 K, ±2 kJ/mol)

tautomer A: tautomer B | ΔH (A to B) (kJ/mol) | ΔG (A to B) (kJ/mol)
C=C(O)OC1CN(C#N)CCO1: CC(=O)OC1CN(C#N)CCO1 | -110 | -109
C=C(O)OC1CN(C(C)C)CCO1: CC(=O)OC1CN(C(C)C)CCO1 | -105 | -108
C=C(O)OC1CN(C(N)=O)CCO1: CC(=O)OC1CN(C(N)=O)CCO1 | -112 | -113
CC(=O)OC1CN(C(=N)O)CCO1: CC(=O)OC1CN(C(N)=O)CCO1 | -70 | -67
C=C(O)OC1CN(C(=N)O)CCO1: CC(=O)OC1CN(C(N)=O)CCO1 | -178 | -178
C=C(O)OC1CN(C)CCO1: CC(=O)OC1CN(C)CCO1 | -99 | -103
C=C(O)OC1CN(C=O)CCO1: CC(=O)OC1CN(C=O)CCO1 | -106 | -105
C=C(O)OC1CN(CN)CCO1: CC(=O)OC1CN(CN)CCO1 | -104 | -107
C=C(O)OC1CN(Cc2ccccc2)CCO1: CC(=O)OC1CN(Cc2ccccc2)CCO1 | -103 | -107
C=C(O)OC1CN(Cl)CCO1: CC(=O)OC1CN(Cl)CCO1 | -100 | -103